Calculated heats of reaction (gas phase, 298.15 K, ±0.6 to 1.2 kcal/mol)

reaction: reaction enthalpy (kcal/mol)
- O=CC1(Br)CCCOC1 + ClCl (chlorine) ⇌ O=CC1(Br)CCC(Cl)OC1 + Cl (hydrogen chloride): -33.3
- O=CC1(Br)CCCOC1 ⇌ O=CC1=CCCOC1 + Br (hydrogen bromide): 13.6
- O=CC1(Br)CCCOC1 + ClCl (chlorine) ⇌ O=CC1(Br)COCC(Cl)C1 + Cl (hydrogen chloride): -30.1
- O=CC1(Br)CCCOC1 + NO (hydroxylamine) ⇌ ON=CC1(Br)CCCOC1 + O (water): -12.4
- O=CC1(CO)CCCC(NCc2ccnnc2S)SC1 + OO (hydrogen peroxide) ⇌ O=C(O)C1(CO)CCCC(NCc2ccnnc2S)SC1 + O (water): -86.7
- O=CC1(CO)CCCC(NCc2ccnnc2S)SC1 + OO (hydrogen peroxide) ⇌ O=CC1(CO)CCCC(NCc2ccnnc2S)S(=O)C1 + O (water): -49.4
- O=CC1(CO)CCCC(NCc2ccnnc2S)SC1 + CN (methylamine) ⇌ CN=CC1(CO)CCCC(NCc2ccnnc2S)SC1 + O (water): -5.9
- O=CC1(CO)CCCC(NCc2ccnnc2S)SC1 + O[N+](=O)[O-] (nitric acid) ⇌ O=CC1(CO)CCCC(NCc2c([N+](=O)[O-])cnnc2S)SC1 + O (water): -21.6
- O=CC1(COC2CCCC2)CC1 + [H][H] (hydrogen) ⇌ CCC(C=O)COC1CCCC1: -32.4
- O=CC1(COC2CCCC2)CC1 + ClCl (chlorine) ⇌ O=CC1(COC2CCC(Cl)C2)CC1 + Cl (hydrogen chloride): -30.3
- O=CC1(COC2CCCC2)CC1 + ClCl (chlorine) ⇌ O=CC1(COC2CCCC2)CC1Cl + Cl (hydrogen chloride): -27.0
- O=CC1(COC2CCCC2)CC1 + C#N (hydrogen cyanide) ⇌ N#CC(O)C1(COC2CCCC2)CC1: -14.7